Proton affinities (computed, gas phase, 298.15 K, machine-learned potential, ±0.02 eV)

**NC(O)(Cc1ccccc1)OC(F)(F)F**

ion formed: atom, proton affinity (eV)
[NH3+]C(O)(Cc1ccccc1)OC(F)(F)F: N, 9.129

**NC(O)(Cc1ccco1)C1CO1**

[NH3+]C(O)(Cc1ccco1)C1CO1: N, 9.638

**NC(O)(Cl)COc1ccccc1**

[NH3+]C(O)(Cl)COc1ccccc1: N, 9.063

**NC(O)(Cl)C[SiH3]**

[NH3+]C(O)(Cl)C[SiH3]: N, 9.003